Reaction energies, computed (isolated molecules, 298.15 K, ±0.6 kcal/mol)

reaction: reaction enthalpy (kcal/mol)
- CC(=O)N(C)CCO → CC(=O)N(C)CC=O + [H][H] (hydrogen): 19.2
- CC(=O)N(C)CCO + ClCl (chlorine) → CN(CCO)C(=O)CCl + Cl (hydrogen chloride): -24.5
- CC(=O)N(C)CCO + C (methane) → CC(=O)N(C)C + CCO (ethanol): 6.3
- CC(=O)N(C)CCO → C=CN(C)C(C)=O + O (water): 5.4
- CC(=O)N(C)CCc1ccccc1 + ClCl (chlorine) → CC(=O)N(C)CC(Cl)c1ccccc1 + Cl (hydrogen chloride): -29.9
- CC(=O)N(C)CCc1ccccc1 + C (methane) → CCN(C)C(C)=O + Cc1ccccc1 (toluene): 4.7
- CC(=O)N(C)CCc1ccccc1 + ClCl (chlorine) → CC(=O)N(CCl)CCc1ccccc1 + Cl (hydrogen chloride): -31.6
- CC(=O)N(C)CCc1ccccc1 + O[N+](=O)[O-] (nitric acid) → CC(=O)N(C)CCc1ccc([N+](=O)[O-])cc1 + O (water): -30.8
- CC(=O)N(C)CCl + ClCl (chlorine) → CC(=O)N(C)C(Cl)Cl + Cl (hydrogen chloride): -25.7
- CC(=O)N(C)CCl + O (water) → CC(=O)O (acetic acid) + CNCCl: 2.0
- CC(=O)N(C)CCl + C (methane) → CC (ethane) + CN(C=O)CCl: 7.5
- CC(=O)N(C)CCl + ClCl (chlorine) → CN(CCl)C(=O)CCl + Cl (hydrogen chloride): -24.2
- CC(=O)N(C)CF + O (water) → CC(=O)O (acetic acid) + CNCF: 2.1
- CC(=O)N(C)CF + ClCl (chlorine) → CC(=O)N(CF)CCl + Cl (hydrogen chloride): -29.1
- CC(=O)N(C)CF + ClCl (chlorine) → CN(CF)C(=O)CCl + Cl (hydrogen chloride): -24.1
- CC(=O)N(C)CF + C (methane) → CC (ethane) + CN(C=O)CF: 7.1
- CC(=O)N(C)CN + C (methane) → CC (ethane) + CN(C=O)CN: 6.8
- CC(=O)N(C)CN + ClCl (chlorine) → CN(CN)C(=O)CCl + Cl (hydrogen chloride): -24.9
- CC(=O)N(C)CN + O (water) → CC(=O)O (acetic acid) + CNCN: 6.0
- CC(=O)N(C)CN + ClCl (chlorine) → CC(=O)N(C)C(N)Cl + Cl (hydrogen chloride): -32.7
- CC(=O)N(C)CN(C)C + C (methane) → CC (ethane) + CN(C)CN(C)C=O: 5.9
- CC(=O)N(C)CN(C)C + ClCl (chlorine) → CC(=O)N(C)CN(C)CCl + Cl (hydrogen chloride): -34.1
- CC(=O)N(C)CN(C)C + O (water) → CC(=O)O (acetic acid) + CNCN(C)C: 5.4
- CC(=O)N(C)CN(C)C + ClCl (chlorine) → CC(=O)N(C)C(Cl)N(C)C + Cl (hydrogen chloride): -31.8
- CC(=O)N(C)C[N+](=O)[O-] + C (methane) → CC (ethane) + CN(C=O)C[N+](=O)[O-]: 8.0
- CC(=O)N(C)C[N+](=O)[O-] + ClCl (chlorine) → CC(=O)N(C)C(Cl)[N+](=O)[O-] + Cl (hydrogen chloride): -23.1
- CC(=O)N(C)C[N+](=O)[O-] + 3 [H][H] (hydrogen) → CC(=O)N(C)CN + 2 O (water): -104.9
- CC(=O)N(C)C[N+](=O)[O-] + ClCl (chlorine) → CN(C[N+](=O)[O-])C(=O)CCl + Cl (hydrogen chloride): -23.6
- CC(=O)N(C)C[SiH3] + ClCl (chlorine) → CC(=O)N(C)C([SiH3])Cl + Cl (hydrogen chloride): -32.7
- CC(=O)N(C)C[SiH3] + C (methane) → CC (ethane) + CN(C=O)C[SiH3]: 6.4
- CC(=O)N(C)C[SiH3] + O (water) → CC(=O)O (acetic acid) + CNC[SiH3]: 5.2
- CC(=O)N(C)C[SiH3] + ClCl (chlorine) → CN(C[SiH3])C(=O)CCl + Cl (hydrogen chloride): -24.9
- CC(=O)N(C)Cc1ccc(C#N)cc1 + O[N+](=O)[O-] (nitric acid) → CC(=O)N(C)Cc1ccc(C#N)cc1[N+](=O)[O-] + O (water): -25.4
- CC(=O)N(C)Cc1ccc(C#N)cc1 + ClCl (chlorine) → CC(=O)N(C)C(Cl)c1ccc(C#N)cc1 + Cl (hydrogen chloride): -29.0
- CC(=O)N(C)Cc1ccc(C#N)cc1 + ClCl (chlorine) → CC(=O)N(CCl)Cc1ccc(C#N)cc1 + Cl (hydrogen chloride): -30.7
- CC(=O)N(C)Cc1ccc(C#N)cc1 + O (water) → CC(=O)O (acetic acid) + CNCc1ccc(C#N)cc1: 5.6
- CC(=O)N(C)Cc1ccc(C(F)(F)F)cc1 + ClCl (chlorine) → CC(=O)N(C)Cc1ccc(C(F)(F)F)cc1Cl + Cl (hydrogen chloride): -28.7
- CC(=O)N(C)Cc1ccc(C(F)(F)F)cc1 + ClCl (chlorine) → CC(=O)N(C)Cc1ccc(C(F)(F)F)c(Cl)c1 + Cl (hydrogen chloride): -26.1
- CC(=O)N(C)Cc1ccc(C(F)(F)F)cc1 + O (water) → CC(=O)O (acetic acid) + CNCc1ccc(C(F)(F)F)cc1: 5.7
- CC(=O)N(C)Cc1ccc(C(F)(F)F)cc1 + O[N+](=O)[O-] (nitric acid) → CC(=O)N(C)Cc1ccc(C(F)(F)F)cc1[N+](=O)[O-] + O (water): -26.1
- CC(=O)N(C)Cc1ccc(C)cc1 + ClCl (chlorine) → CC(=O)N(C)Cc1ccc(C)cc1Cl + Cl (hydrogen chloride): -29.8
- CC(=O)N(C)Cc1ccc(C)cc1 + ClCl (chlorine) → CC(=O)N(C)C(Cl)c1ccc(C)cc1 + Cl (hydrogen chloride): -30.2
- CC(=O)N(C)Cc1ccc(C)cc1 + C (methane) → CC (ethane) + Cc1ccc(CN(C)C=O)cc1: 6.4
- CC(=O)N(C)Cc1ccc(C)cc1 + O[N+](=O)[O-] (nitric acid) → CC(=O)N(C)Cc1ccc(C)cc1[N+](=O)[O-] + O (water): -28.7
- CC(=O)N(C)Cc1ccccc1 + O[N+](=O)[O-] (nitric acid) → CC(=O)N(C)Cc1ccccc1[N+](=O)[O-] + O (water): -28.2
- CC(=O)N(C)Cc1ccccc1 + C (methane) → CC(=O)N(C)C + Cc1ccccc1 (toluene): 4.8
- CC(=O)N(C)Cc1ccccc1 + ClCl (chlorine) → CN(Cc1ccccc1)C(=O)CCl + Cl (hydrogen chloride): -24.8
- CC(=O)N(C)Cc1ccccc1 + ClCl (chlorine) → CC(=O)N(C)Cc1cccc(Cl)c1 + Cl (hydrogen chloride): -29.6